# Conformers, computed (isolated molecules, atoms numbered as in the SMILES, hydrogens last, machine-learned potential, ±0.004 eV)

## CC(=O)c1c(C(N)=O)cccc1C(=O)C(F)F

conformer,shape,relative energy (eV)
1,C1-C2-C4-C5 87°; C4-C5-C6-N7 36°; C5-C6-N7-H21 176°; C11-C12-C13-O14 -169°; C12-C13-C15-F16 52°; hydrogen bond N7-H···O3 2.13 Å,0.000
2,C1-C2-C4-C5 -104°; C4-C5-C6-N7 -138°; C5-C6-N7-H21 23°; C11-C12-C13-O14 -175°; C12-C13-C15-F16 57°,0.055
3,C1-C2-C4-C5 45°; C4-C5-C6-N7 -145°; C5-C6-N7-H21 16°; C11-C12-C13-O14 44°; C12-C13-C15-F16 8°,0.089
4,C1-C2-C4-C5 50°; C4-C5-C6-N7 46°; C5-C6-N7-H21 17°; C11-C12-C13-O14 43°; C12-C13-C15-F16 130°,0.104

## CN(C)C[C@@H](N)CO

conformer,shape,relative energy (eV)
1,C1-N2-C4-C5 -167°; N2-C4-C5-N6 54°; C4-C5-N6-H18 -39°; C4-C5-C7-O8 -66°; C5-C7-O8-H22 -40°; hydrogen bond O8-H···N6 2.18 Å,0.000
2,C1-N2-C4-C5 -74°; N2-C4-C5-N6 -178°; C4-C5-N6-H18 -61°; C4-C5-C7-O8 69°; C5-C7-O8-H22 -50°; hydrogen bond O8-H···N2 1.98 Å,0.047
3,C1-N2-C4-C5 73°; N2-C4-C5-N6 58°; C4-C5-N6-H18 54°; C4-C5-C7-O8 179°; C5-C7-O8-H22 38°; hydrogen bond O8-H···N6 2.20 Å,0.056
4,C1-N2-C4-C5 -148°; N2-C4-C5-N6 -68°; C4-C5-N6-H18 90°; C4-C5-C7-O8 -71°; C5-C7-O8-H22 49°; hydrogen bond O8-H···N2 1.95 Å,0.080
5,C1-N2-C4-C5 -99°; N2-C4-C5-N6 -57°; C4-C5-N6-H18 -74°; C4-C5-C7-O8 176°; C5-C7-O8-H22 44°; hydrogen bond O8-H···N6 2.22 Å,0.121

## CS(=O)(=O)[C@@H](CBr)C(=O)O

conformer,shape,relative energy (eV)
1,C1-S2-C5-C6 -58°; S2-C5-C6-Br7 -169°; S2-C5-C8-O9 -75°; C5-C8-O10-H17 -178°,0.000
2,C1-S2-C5-C6 166°; S2-C5-C6-Br7 -171°; S2-C5-C8-O9 80°; C5-C8-O10-H17 178°,0.020
3,C1-S2-C5-C6 160°; S2-C5-C6-Br7 -166°; S2-C5-C8-O9 -102°; C5-C8-O10-H17 -178°,0.054
4,C1-S2-C5-C6 -77°; S2-C5-C6-Br7 82°; S2-C5-C8-O9 -17°; C5-C8-O10-H17 178°,0.071
5,C1-S2-C5-C6 -72°; S2-C5-C6-Br7 -159°; S2-C5-C8-O9 -121°; C5-C8-O10-H17 -13°; hydrogen bond O10-H···O4 1.95 Å,0.084

## CC(=O)c1cnccc1/C=N/c1cnco1

conformer,shape,relative energy (eV)
1,C1-C2-C4-C5 21°; C8-C9-C10-N11 16°; C10-N11-C12-C13 -179°,0.000
2,C1-C2-C4-C5 111°; C8-C9-C10-N11 168°; C10-N11-C12-C13 179°,0.084

## CC(=O)c1cnccc1/C=N\c1cnco1

conformer,shape,relative energy (eV)
1,C1-C2-C4-C5 -3°; C8-C9-C10-N11 -60°; C10-N11-C12-C13 166°,0.000
2,C1-C2-C4-C5 5°; C8-C9-C10-N11 59°; C10-N11-C12-C13 -166°,0.001
3,C1-C2-C4-C5 4°; C8-C9-C10-N11 61°; C10-N11-C12-C13 33°,0.022

## Cc1c(Br)nnn1CO[C@@H]1CC[C@H]2CCC[C@@H]21

conformer,shape,relative energy (eV)
1,N6-N7-C8-O9 110°; N7-C8-O9-C10 -71°; C8-O9-C10-C11 -81°,0.000
2,N6-N7-C8-O9 -108°; N7-C8-O9-C10 75°; C8-O9-C10-C11 -158°,0.006
3,N6-N7-C8-O9 102°; N7-C8-O9-C10 -74°; C8-O9-C10-C11 -108°,0.028
4,N6-N7-C8-O9 104°; N7-C8-O9-C10 -168°; C8-O9-C10-C11 -159°,0.112